Calculated heats of reaction (isolated molecules, 298.15 K, machine-learned potential, ±3 kJ/mol)

reaction: type | reaction enthalpy (kJ/mol)
- COCCC(=O)OO + ClCl = COCC(Cl)C(=O)OO + Cl: chlorination of a saturated carbon | -98
- COCCC(=O)OO + ClCl = COC(Cl)CC(=O)OO + Cl: chlorination of a saturated carbon | -139